A molecule relaxed and distorted, computed positions (nm). Atoms in the order of the SMILES, hydrogens last

C=C(C)c1cc(-c2ccc(C#N)cc2)n[nH]1:

657.5 kJ/mol higher:
27
positions
C 0.0963 -0.4525 -0.0569
C 0.0054 -0.3453 0.0024
C -0.1022 -0.3980 0.0668
C 0.0248 -0.2163 -0.0296
C -0.0284 -0.0975 0.0240
C 0.0301 0.0261 -0.0465
C 0.0102 0.1502 -0.0110
C 0.0702 0.2522 -0.0972
C 0.0573 0.3963 -0.0737
C -0.0339 0.4204 0.0314
C -0.0554 0.5567 0.0615
N -0.0837 0.6785 0.0715
C -0.0782 0.3152 0.1126
C -0.0672 0.1898 0.0914
N 0.1288 -0.0277 -0.1209
N 0.1236 -0.1512 -0.1189
H 0.0759 -0.5431 -0.0459
H 0.1745 -0.4201 -0.1226
H -0.0980 -0.3394 0.1861
H -0.2054 -0.3354 0.0270
H -0.1302 -0.5044 0.0883
H -0.1044 -0.1100 0.1166
H 0.1336 0.2121 -0.1729
H 0.0941 0.4582 -0.1413
H -0.1427 0.3675 0.1952
H -0.1127 0.1258 0.1545
H 0.1928 -0.2110 -0.1710

Relaxed:
27
positions
C 0.0932 -0.4476 -0.0593
C 0.0137 -0.3530 -0.0078
C -0.1044 -0.3870 0.0783
C 0.0364 -0.2106 -0.0309
C -0.0238 -0.0999 0.0258
C 0.0382 0.0116 -0.0350
C 0.0129 0.1542 -0.0125
C 0.0707 0.2501 -0.0963
C 0.0474 0.3850 -0.0756
C -0.0345 0.4260 0.0298
C -0.0587 0.5656 0.0519
N -0.0783 0.6784 0.0700
C -0.0927 0.3312 0.1140
C -0.0687 0.1964 0.0926
N 0.1299 -0.0274 -0.1236
N 0.1270 -0.1611 -0.1189
H 0.0733 -0.5523 -0.0414
H 0.1801 -0.4242 -0.1193
H -0.0930 -0.3443 0.1780
H -0.1962 -0.3466 0.0358
H -0.1148 -0.4948 0.0881
H -0.1018 -0.1006 0.0997
H 0.1338 0.2173 -0.1776
H 0.0920 0.4589 -0.1404
H -0.1556 0.3636 0.1957
H -0.1134 0.1236 0.1589
H 0.1872 -0.2129 -0.1801